Computed conformers of O=C(O)[C@H]1CC[C@H]1CCl (gas phase, atoms numbered as in the SMILES, hydrogens last, ±0.1 kcal/mol)

| conformer | shape | relative energy (kcal/mol) |
| --- | --- | --- |
| 1 | O1-C2-O3-H10 -1°; O1-C2-C4-C5 -53°; C6-C7-C8-Cl9 170° | 0.00 |
| 2 | O1-C2-O3-H10 0°; O1-C2-C4-C5 -12°; C6-C7-C8-Cl9 -68° | 0.36 |
| 3 | O1-C2-O3-H10 1°; O1-C2-C4-C5 -152°; C6-C7-C8-Cl9 49° | 0.92 |
| 4 | O1-C2-O3-H10 -1°; O1-C2-C4-C5 24°; C6-C7-C8-Cl9 52° | 1.25 |